**Calculated bond dissociation enthalpies (isolated molecules, 298.15 K, machine-learned potential, ±0.5 kcal/mol)**

CO[SiH2]c1ccc(OC)cc1:

bond: radicals formed, bond dissociation enthalpy (kcal/mol)
- C-O: [CH3] + COc1ccc([SiH2][O])cc1, 93.8
- O-Si: C[O] + COc1ccc([SiH2])cc1, 113.3
- C-Si: CO[SiH2] + COc1cc[c]cc1, 103.5
- C-O: CO[SiH2]c1cc[c]cc1 + C[O], 102.3
- C-O: CO[SiH2]c1ccc([O])cc1 + [CH3], 66.2
- C-H: [CH2]O[SiH2]c1ccc(OC)cc1 + [H], 96.7
- Si-H: CO[SiH]c1ccc(OC)cc1 + [H], 92.8
- C-H: CO[SiH2]c1[c]cc(OC)cc1 + [H], 111.2
- C-H: CO[SiH2]c1c[c]c(OC)cc1 + [H], 112.3
- C-H: [CH2]Oc1ccc([SiH2]OC)cc1 + [H], 97.8

N#CCCC(N)=S:

- C-C: [C]#N + [CH2]CC(N)=S, 121.0
- C-C: [CH2]C#N + [CH2]C(N)=S, 73.6
- C-C: [CH2]CC#N + N[C]=S, 85.9
- C-N: N#CCC[C]=S + [NH2], 99.7
- C-H: N#C[CH]CC(N)=S + [H], 93.8
- C-H: N#CC[CH]C(N)=S + [H], 91.2
- N-H: N#CCCC([NH])=S + [H], 96.0

CS(=O)(=O)NCCl:

- C-S: [CH3] + O=[S](=O)NCCl, 75.9
- N-S: C[S](=O)=O + [NH]CCl, 75.2
- C-N: CS([NH])(=O)=O + [CH2]Cl, 87.9
- C-Cl: [CH2]NS(C)(=O)=O + [Cl], 80.9
- C-H: [CH2]S(=O)(=O)NCCl + [H], 104.0
- N-H: CS(=O)(=O)[N]CCl + [H], 104.5
- C-H: CS(=O)(=O)N[CH]Cl + [H], 96.8

NC(=O)CC(O)CCO:

- C-N: [NH2] + O=[C]CC(O)CCO, 101.1
- C-C: N[C]=O + [CH2]C(O)CCO, 92.1
- C-C: [CH2]C(N)=O + O[CH]CCO, 86.0
- C-O: NC(=O)C[CH]CCO + [OH], 97.7
- C-C: NC(=O)C[CH]O + [CH2]CO, 88.6
- C-C: [CH2]C(O)CC(N)=O + [CH2]O, 90.0
- C-O: [CH2]CC(O)CC(N)=O + [OH], 96.3
- N-H: [NH]C(=O)CC(O)CCO + [H], 113.9
- C-H: NC(=O)[CH]C(O)CCO + [H], 96.8
- C-H: NC(=O)C[C](O)CCO + [H], 94.2
- O-H: NC(=O)CC([O])CCO + [H], 109.7
- C-H: NC(=O)CC(O)[CH]CO + [H], 101.3
- C-H: NC(=O)CC(O)C[CH]O + [H], 92.9
- O-H: NC(=O)CC(O)CC[O] + [H], 107.6